**Reaction thermochemistry, calculated (gas phase, 298.15 K, ±2 kJ/mol)**

reaction,type,ΔH (kJ/mol),Gibbs energy of reaction (kJ/mol)
Cc1ccccc1O + ClCl → Cc1c(O)cccc1Cl + Cl,chlorination of the aromatic ring,-122,-121
Cc1ccccc1O + O[N+](=O)[O-] → Cc1ccc([N+](=O)[O-])cc1O + O,nitration of the aromatic ring with nitric acid,-130,-125
C#CCNOC(C)=O + ClCl → C#CCNOC(=O)CCl + Cl,chlorination of a saturated carbon,-94,-89
C#CCNOC(C)=O + C → C#CC + CNOC(C)=O,exchange of groups with methane,6,0
O=CCC(O)CC=O + C → CC(O)CC=O + CC=O,exchange of groups with methane,10,0
O=CCC(O)CC=O + C → C=O + CCC(O)CC=O,exchange of groups with methane,44,39
NC1COC(CO)C1 + ClCl → NC1CC(CO)OC1Cl + Cl,chlorination of a saturated carbon,-147,-145
NC1COC(CO)C1 → NC1COC(C=O)C1 + [H][H],loss of hydrogen from the alcohol,84,45
CCN=CCC#N + [H][H] → CCNCCC#N,hydrogenation of the C=N bond,-91,-54
CCN=CCC#N + C → C=NCC + CCC#N,exchange of groups with methane,25,18
COC(=O)CC(F)CO + O → CO + O=C(O)CC(F)CO,hydrolysis of the C(=O)-O bond,24,18
COC(=O)CC(F)CO + ClCl → COC(=O)C(Cl)C(F)CO + Cl,chlorination of a saturated carbon,-99,-97
C=CC=NCC(=O)O + Cl → O=C(O)CN=CCCCl,addition of hydrogen chloride to the C=C bond,-45,-1
C=CC=NCC(=O)O + [H][H] → CCC=NCC(=O)O,hydrogenation of the C=C bond,-115,-80
CC(C)COCC=O + OO → CC(C)COCC(=O)O + O,oxidation of the C(=O)-H group with hydrogen peroxide,-368,-360
CC(C)COCC=O + C#N → CC(C)COCC(O)C#N,addition of hydrogen cyanide to the carbonyl group,-67,-17